**Heats of reaction (computed, isolated molecules, 298.15 K, machine-learned potential, ±0.03 eV)**

reaction	type	heat of reaction (eV)
O=CN1CCOC(S)C1 + hydrogen peroxide, OO -> O=C(O)N1CCOC(S)C1 + water, O	oxidation of the C(=O)-H group with hydrogen peroxide	-3.561
O=CN1CCOC(S)C1 + chlorine, ClCl -> O=CN1CC(S)OCC1Cl + hydrogen chloride, Cl	chlorination of a saturated carbon	-1.293
O=CN1CCOC(S)C1 + chlorine, ClCl -> O=CN1CC(S)OC(Cl)C1 + hydrogen chloride, Cl	chlorination of a saturated carbon	-1.361
O=[N+]([O-])C1CNCCO1 + chlorine, ClCl -> O=[N+]([O-])C1(Cl)CNCCO1 + hydrogen chloride, Cl	chlorination of a saturated carbon	-1.167
O=[N+]([O-])C1CNCCO1 + 3 hydrogen, [H][H] -> NC1CNCCO1 + 2 water, O	reduction of the nitro group with hydrogen	-4.752
O=[N+]([O-])C1CNCCO1 + chlorine, ClCl -> O=[N+]([O-])C1OCCNC1Cl + hydrogen chloride, Cl	chlorination of a saturated carbon	-1.282
OC1CN(Cl)CCO1 + chlorine, ClCl -> OC1OCCN(Cl)C1Cl + hydrogen chloride, Cl	chlorination of a saturated carbon	-1.362
OC1CN(Cl)CCO1 -> O=C1CN(Cl)CCO1 + hydrogen, [H][H]	loss of hydrogen from the alcohol	0.470
OC1CN(Cl)CCO1 -> ClN1C=COCC1 + water, O	loss of water	0.571
OC1CN(Cl)CCO1 + chlorine, ClCl -> OC1CN(Cl)CC(Cl)O1 + hydrogen chloride, Cl	chlorination of a saturated carbon	-1.310
OCC1CNCCO1 -> O=CC1CNCCO1 + hydrogen, [H][H]	loss of hydrogen from the alcohol	0.880
OCC1CNCCO1 + chlorine, ClCl -> OCC1OCCNC1Cl + hydrogen chloride, Cl	chlorination of a saturated carbon	-1.360
OCC1CNCCO1 + chlorine, ClCl -> OC(Cl)C1CNCCO1 + hydrogen chloride, Cl	chlorination of a saturated carbon	-1.421
OCC1CNCCO1 + methane, C -> CC1CNCCO1 + methanol, CO	exchange of groups with methane	0.269
OCC1CNCCO1 -> C=C1CNCCO1 + water, O	loss of water	0.400